# Computed conformers (gas phase, atoms numbered as in the SMILES, hydrogens last, from a machine-learned potential, ±0.4 kJ/mol)

## C=C[C@H](NC(C)=O)S/C=C/C#CC

conformer	shape	relative energy (kJ/mol)
1	C1-C2-C3-N4 -6°; C2-C3-N4-C5 137°; C3-N4-C5-C6 172°; C2-C3-S8-C9 -174°; C3-S8-C9-C10 -143°	0.0
2	C1-C2-C3-N4 -1°; C2-C3-N4-C5 136°; C3-N4-C5-C6 171°; C2-C3-S8-C9 62°; C3-S8-C9-C10 139°	3.1
3	C1-C2-C3-N4 0°; C2-C3-N4-C5 134°; C3-N4-C5-C6 172°; C2-C3-S8-C9 63°; C3-S8-C9-C10 136°	3.3
4	C1-C2-C3-N4 -129°; C2-C3-N4-C5 140°; C3-N4-C5-C6 170°; C2-C3-S8-C9 177°; C3-S8-C9-C10 -142°	3.8
5	C1-C2-C3-N4 -115°; C2-C3-N4-C5 90°; C3-N4-C5-C6 -179°; C2-C3-S8-C9 64°; C3-S8-C9-C10 131°	13.1

## C=C[C@H](NC(C)=O)S/C=C\C#CC

conformer	shape	relative energy (kJ/mol)
1	C1-C2-C3-N4 -122°; C2-C3-N4-C5 135°; C3-N4-C5-C6 178°; C2-C3-S8-C9 -177°; C3-S8-C9-C10 -166°	0.0
2	C1-C2-C3-N4 -123°; C2-C3-N4-C5 136°; C3-N4-C5-C6 177°; C2-C3-S8-C9 -177°; C3-S8-C9-C10 -171°	0.0
3	C1-C2-C3-N4 -125°; C2-C3-N4-C5 136°; C3-N4-C5-C6 173°; C2-C3-S8-C9 -176°; C3-S8-C9-C10 -167°	0.0
4	C1-C2-C3-N4 -123°; C2-C3-N4-C5 137°; C3-N4-C5-C6 174°; C2-C3-S8-C9 -175°; C3-S8-C9-C10 -169°	0.1
5	C1-C2-C3-N4 1°; C2-C3-N4-C5 111°; C3-N4-C5-C6 176°; C2-C3-S8-C9 60°; C3-S8-C9-C10 158°	1.9